## Calculated effects of one substituent (gas phase)

### Length of the C-C bond

{"substituent": "nitro", "molecule": "O=C(OO)c1cccc(C[N+](=O)[O-])c1", "length_of_the_c_c_bond_angstrom": 1.500}
{"substituent": "acetoxy", "molecule": "CC(=O)OCc1cccc(C(=O)OO)c1", "length_of_the_c_c_bond_angstrom": 1.501}
{"substituent": "H", "molecule": "Cc1cccc(C(=O)OO)c1", "length_of_the_c_c_bond_angstrom": 1.502}
{"substituent": "fluoro", "molecule": "O=C(OO)c1cccc(CF)c1", "length_of_the_c_c_bond_angstrom": 1.502}
{"substituent": "tert-butyl", "molecule": "CC(C)(C)Cc1cccc(C(=O)OO)c1", "length_of_the_c_c_bond_angstrom": 1.503}
{"substituent": "formyl", "molecule": "O=CCc1cccc(C(=O)OO)c1", "length_of_the_c_c_bond_angstrom": 1.507}
{"substituent": "acetamido", "molecule": "CC(=O)NCc1cccc(C(=O)OO)c1", "length_of_the_c_c_bond_angstrom": 1.508}
{"substituent": "ethynyl", "molecule": "C#CCc1cccc(C(=O)OO)c1", "length_of_the_c_c_bond_angstrom": 1.515}

### Length of the C=O bond

{"substituent": "nitro", "molecule": "CC(C)(C)CC(=O)C[N+](=O)[O-]", "length_of_the_c_o_bond_angstrom": 1.206}
{"substituent": "acetoxy", "molecule": "CC(=O)OCC(=O)CC(C)(C)C", "length_of_the_c_o_bond_angstrom": 1.208}
{"substituent": "azidocarbonyl", "molecule": "CC(C)(C)CC(=O)CC(=O)N=[N+]=[N-]", "length_of_the_c_o_bond_angstrom": 1.210}
{"substituent": "methoxycarbonyl", "molecule": "COC(=O)CC(=O)CC(C)(C)C", "length_of_the_c_o_bond_angstrom": 1.210}
{"substituent": "chloro", "molecule": "CC(C)(C)CC(=O)CCl", "length_of_the_c_o_bond_angstrom": 1.210}
{"substituent": "acetyl", "molecule": "CC(=O)CC(=O)CC(C)(C)C", "length_of_the_c_o_bond_angstrom": 1.211}
{"substituent": "bromo", "molecule": "CC(C)(C)CC(=O)CBr", "length_of_the_c_o_bond_angstrom": 1.211}
{"substituent": "methylsulfonyl", "molecule": "CC(C)(C)CC(=O)CS(C)(=O)=O", "length_of_the_c_o_bond_angstrom": 1.211}
{"substituent": "methoxy", "molecule": "COCC(=O)CC(C)(C)C", "length_of_the_c_o_bond_angstrom": 1.211}
{"substituent": "mercapto", "molecule": "CC(C)(C)CC(=O)CS", "length_of_the_c_o_bond_angstrom": 1.211}
{"substituent": "nitroamino", "molecule": "CC(C)(C)CC(=O)CN[N+](=O)[O-]", "length_of_the_c_o_bond_angstrom": 1.213}
{"substituent": "amino", "molecule": "CC(C)(C)CC(=O)CN", "length_of_the_c_o_bond_angstrom": 1.213}
{"substituent": "methylthio", "molecule": "CSCC(=O)CC(C)(C)C", "length_of_the_c_o_bond_angstrom": 1.213}
{"substituent": "ethyl", "molecule": "CCCC(=O)CC(C)(C)C", "length_of_the_c_o_bond_angstrom": 1.213}
{"substituent": "tert-butyl", "molecule": "CC(C)(C)CC(=O)CC(C)(C)C", "length_of_the_c_o_bond_angstrom": 1.214}
{"substituent": "aminomethyl", "molecule": "CC(C)(C)CC(=O)CCN", "length_of_the_c_o_bond_angstrom": 1.214}
{"substituent": "acetamido", "molecule": "CC(=O)NCC(=O)CC(C)(C)C", "length_of_the_c_o_bond_angstrom": 1.214}
{"substituent": "carbamoyl", "molecule": "CC(C)(C)CC(=O)CC(N)=O", "length_of_the_c_o_bond_angstrom": 1.217}
{"substituent": "hydroxymethyl", "molecule": "CC(C)(C)CC(=O)CCO", "length_of_the_c_o_bond_angstrom": 1.217}
{"substituent": "carboxy", "molecule": "CC(C)(C)CC(=O)CC(=O)O", "length_of_the_c_o_bond_angstrom": 1.220}

{"substituent": "carboxy", "molecule": "CC(=C=O)C(=O)O", "length_of_the_c_o_bond_angstrom": 1.155}
{"substituent": "methoxycarbonyl", "molecule": "COC(=O)C(C)=C=O", "length_of_the_c_o_bond_angstrom": 1.156}
{"substituent": "dihydroxyboryl", "molecule": "CC(=C=O)B(O)O", "length_of_the_c_o_bond_angstrom": 1.158}
{"substituent": "difluoromethyl", "molecule": "CC(=C=O)C(F)F", "length_of_the_c_o_bond_angstrom": 1.161}
{"substituent": "carbamoyl", "molecule": "CC(=C=O)C(N)=O", "length_of_the_c_o_bond_angstrom": 1.161}
{"substituent": "4-pyridyl", "molecule": "CC(=C=O)c1ccncc1", "length_of_the_c_o_bond_angstrom": 1.161}
{"substituent": "4-cyanophenyl", "molecule": "CC(=C=O)c1ccc(C#N)cc1", "length_of_the_c_o_bond_angstrom": 1.161}
{"substituent": "2-furyl", "molecule": "CC(=C=O)c1ccco1", "length_of_the_c_o_bond_angstrom": 1.162}
{"substituent": "fluoromethyl", "molecule": "CC(=C=O)CF", "length_of_the_c_o_bond_angstrom": 1.163}
{"substituent": "4-fluorophenyl", "molecule": "CC(=C=O)c1ccc(F)cc1", "length_of_the_c_o_bond_angstrom": 1.164}
{"substituent": "phenyl", "molecule": "CC(=C=O)c1ccccc1", "length_of_the_c_o_bond_angstrom": 1.164}
{"substituent": "chloro", "molecule": "CC(Cl)=C=O", "length_of_the_c_o_bond_angstrom": 1.164}
{"substituent": "cyanomethyl", "molecule": "CC(=C=O)CC#N", "length_of_the_c_o_bond_angstrom": 1.164}
{"substituent": "4-methylphenyl", "molecule": "CC(=C=O)c1ccc(C)cc1", "length_of_the_c_o_bond_angstrom": 1.164}
{"substituent": "acetoxy", "molecule": "CC(=O)OC(C)=C=O", "length_of_the_c_o_bond_angstrom": 1.166}
{"substituent": "trimethylsilyl", "molecule": "CC(=C=O)[Si](C)(C)C", "length_of_the_c_o_bond_angstrom": 1.166}
{"substituent": "cyclopropyl", "molecule": "CC(=C=O)C1CC1", "length_of_the_c_o_bond_angstrom": 1.167}
{"substituent": "allyl", "molecule": "C=CCC(C)=C=O", "length_of_the_c_o_bond_angstrom": 1.168}
{"substituent": "amino", "molecule": "CC(N)=C=O", "length_of_the_c_o_bond_angstrom": 1.168}
{"substituent": "dimethylamino", "molecule": "CC(=C=O)N(C)C", "length_of_the_c_o_bond_angstrom": 1.170}